# Geometry and vibrations, calculated (isolated molecules, Å, at the energy minimum)

## O=C(Nc1ccccc1)c1nnsc1C(=O)O, C10H7N3O3S

24
C10H7N3O3S
O 0.05 -1.20 -1.20
C 0.46 -0.08 -0.89
N 0.16 0.56 0.25
C -0.66 0.15 1.31
C -0.78 1.04 2.38
C -1.57 0.72 3.47
C -2.25 -0.49 3.51
C -2.13 -1.37 2.44
C -1.34 -1.06 1.33
C 1.37 0.69 -1.78
N 1.78 1.93 -1.37
N 2.56 2.52 -2.21
S 2.84 1.59 -3.56
C 1.87 0.32 -3.01
C 1.76 -0.89 -3.91
O 2.35 -0.88 -4.96
O 1.01 -1.89 -3.50
H 0.60 1.47 0.33
H -0.24 1.98 2.36
H -1.65 1.41 4.30
H -2.87 -0.75 4.36
H -2.66 -2.32 2.45
H -1.25 -1.75 0.51
H 0.61 -1.70 -2.61

Vibrational wavenumbers, cm⁻¹: 25, 39, 68, 85, 103, 147, 195, 218, 234, 270, 279, 357, 402, 412, 457, 504, 520, 535, 591, 625, 645, 663, 697, 718, 742, 758, 769, 799, 800, 848, 871, 888, 925, 943, 988, 1008, 1013, 1021, 1052, 1102, 1115, 1176, 1203, 1232, 1270, 1276, 1311, 1342, 1356, 1372, 1483, 1499, 1532, 1547, 1609, 1652, 1654, 1700, 1800, 3155, 3174, 3192, 3202, 3214, 3259, 3548
Zero-point energy: 4.537 eV
Entropy at 298.15 K (vibrations below 60 cm^-1 counted as 60): 496.0 J/(mol K)
Rotational constants (GHz): 1.065, 0.213, 0.178

## CC(=O)OCNC(=O)Cc1cccs1, C9H11NO3S

25
C9H11NO3S
C -2.29 -1.82 2.04
C -0.90 -1.69 1.51
O -0.50 -2.15 0.47
O -0.12 -0.99 2.36
C 1.24 -0.83 1.92
N 1.34 -0.02 0.76
C 1.45 1.34 0.86
O 1.68 1.92 1.91
C 1.34 2.10 -0.46
C 0.42 1.47 -1.46
C 0.75 0.72 -2.56
C -0.38 0.21 -3.25
C -1.55 0.57 -2.66
S -1.29 1.54 -1.27
H -2.93 -2.25 1.27
H -2.67 -0.85 2.35
H -2.29 -2.47 2.91
H 1.75 -0.35 2.74
H 1.65 -1.82 1.71
H 1.01 -0.41 -0.11
H 1.03 3.11 -0.20
H 2.34 2.16 -0.89
H 1.78 0.56 -2.86
H -0.33 -0.39 -4.14
H -2.56 0.33 -2.97

Vibrational wavenumbers, cm⁻¹: 13, 27, 43, 47, 60, 86, 100, 152, 215, 266, 292, 334, 351, 418, 482, 508, 569, 576, 614, 621, 657, 671, 711, 713, 742, 768, 840, 855, 870, 891, 917, 946, 990, 1049, 1060, 1074, 1098, 1118, 1148, 1174, 1215, 1251, 1287, 1299, 1317, 1338, 1396, 1408, 1440, 1464, 1480, 1484, 1487, 1489, 1547, 1580, 1765, 1789, 3061, 3067, 3113, 3123, 3143, 3182, 3194, 3205, 3227, 3257, 3612
Zero-point energy: 5.287 eV
Entropy at 298.15 K (vibrations below 60 cm^-1 counted as 60): 507.5 J/(mol K)
Rotational constants (GHz): 0.784, 0.502, 0.372

## C[S@](=O)CC[C@H](Cl)CCO, C6H13ClO2S

23
C6H13ClO2S
C -3.59 2.19 0.25
S -2.05 2.23 -0.68
O -2.35 1.64 -2.01
C -1.22 0.94 0.27
C 0.11 0.62 -0.38
C 0.85 -0.53 0.28
Cl 1.21 -0.10 2.00
C 2.14 -0.87 -0.44
C 2.83 -2.10 0.11
O 1.93 -3.19 -0.02
H -4.26 2.90 -0.22
H -3.39 2.49 1.28
H -4.00 1.19 0.20
H -1.88 0.07 0.29
H -1.09 1.32 1.29
H 0.75 1.51 -0.38
H -0.07 0.34 -1.42
H 0.21 -1.41 0.35
H 2.81 -0.02 -0.40
H 1.88 -1.06 -1.49
H 3.10 -1.94 1.16
H 3.75 -2.28 -0.45
H 2.32 -3.96 0.40

Vibrational wavenumbers, cm⁻¹: 36, 44, 71, 84, 124, 150, 199, 209, 217, 238, 259, 337, 371, 375, 418, 436, 545, 634, 702, 729, 776, 859, 925, 948, 958, 981, 1046, 1072, 1087, 1104, 1113, 1124, 1165, 1188, 1233, 1264, 1288, 1305, 1326, 1334, 1354, 1391, 1413, 1450, 1458, 1459, 1468, 1475, 1490, 1529, 3024, 3034, 3040, 3042, 3043, 3070, 3084, 3094, 3113, 3120, 3148, 3159, 3866
Zero-point energy: 5.183 eV
Entropy at 298.15 K (vibrations below 60 cm^-1 counted as 60): 475.2 J/(mol K)
Rotational constants (GHz): 1.892, 0.381, 0.345

## CN(/C=C/N)CCO, C5H12N2O

20
C5H12N2O
C -1.45 -0.05 0.58
N -0.14 -0.29 0.01
C 0.90 0.46 0.60
C 0.80 1.26 1.67
N 1.92 1.81 2.34
C -0.14 -0.23 -1.45
C -0.71 -1.52 -2.02
O -0.02 -2.64 -1.52
H -1.77 0.99 0.47
H -2.18 -0.69 0.10
H -1.44 -0.29 1.65
H 1.86 0.30 0.14
H -0.14 1.46 2.15
H 1.79 2.78 2.58
H 2.77 1.71 1.81
H -0.69 0.64 -1.82
H 0.89 -0.15 -1.78
H -0.59 -1.51 -3.11
H -1.78 -1.60 -1.81
H 0.14 -2.44 -0.59

Vibrational wavenumbers, cm⁻¹: 51, 96, 154, 176, 207, 277, 289, 324, 368, 405, 450, 483, 514, 636, 765, 810, 828, 896, 937, 972, 1063, 1082, 1110, 1122, 1157, 1184, 1224, 1253, 1275, 1335, 1353, 1371, 1393, 1405, 1447, 1458, 1491, 1503, 1517, 1532, 1654, 1732, 2964, 2973, 3011, 3089, 3092, 3101, 3140, 3154, 3207, 3529, 3626, 3753
Zero-point energy: 4.831 eV
Entropy at 298.15 K (vibrations below 60 cm^-1 counted as 60): 395.8 J/(mol K)
Rotational constants (GHz): 4.661, 0.918, 0.854